Calculated enthalpies of homolysis of COC(=O)NCBr (gas phase, 298.15 K, machine-learned potential, ±1.8 kJ/mol)

bond	radicals formed	enthalpy of homolysis (kJ/mol)
C-O	[CH3] + [O]C(=O)NCBr	374.3
C-O	C[O] + O=[C]NCBr	424.8
C-N	CO[C]=O + [NH]CBr	426.9
C-N	COC([NH])=O + [CH2]Br	404.2
C-Br	[CH2]NC(=O)OC + [Br]	273.3
C-H	[CH2]OC(=O)NCBr + [H]	417.6
N-H	COC(=O)[N]CBr + [H]	458.2
C-H	COC(=O)N[CH]Br + [H]	404.4